**Enthalpies of isomers (calculated, gas phase, 298.15 K)**

C5H7F3O2S (±0.2 kcal/mol):

isomer: relative enthalpy (kcal/mol)
- CS[C@H](O)/C=C\OC(F)(F)F: 0.7
- CS[C@H](O)/C=C/OC(F)(F)F: 0.0

C7H16BrN3O (±0.2 kcal/mol):

- CNC[C@](C)(Br)[C@H]1CNN[C@H]1O: 5.6
- CNC[C@](C)(Br)[C@@H]1CNN[C@@H]1O: 3.4
- CNC[C@](C)(Br)[C@H]1CNN[C@@H]1O: 0.4
- CNC[C@](C)(Br)[C@@H]1CNN[C@H]1O: 0.0

C8H10O4 (±0.5 kcal/mol):

- C#C[C@H](O)CC(=O)CC(=O)OC: 31.2
- C#C[C@H](CC(=O)OC)OC(C)=O: 18.8
- COCc1ccc(OC(C)=O)o1: 13.7
- C=C[C@H](CC(=O)O)O/C=C/C=O: 13.0
- O=CC[C@H](O)[C@@H](O)c1ccco1: 12.1
- CC(=O)CC(=O)/C=C/[C@H](O)C=O: 12.0
- C=CC=C(C(=O)OC)C(=O)OC: 6.5
- COC(=O)C/C=C/C(=O)CC=O: 6.5
- COC(=O)/C=C(\C(=O)O)C1CC1: 5.2
- O=C(Cc1ccco1)OCCO: 2.3
- CC(=O)OC(=O)C(=O)C1CCC1: 1.4
- C=C(/C=C/OC(C)=O)OC(C)=O: 0.0

C5H6Cl2O2 (±0.4 kcal/mol):

- C=C[C@H](Cl)OC(=O)CCl: 17.2
- O=C(/C=C/Cl)OCCCl: 12.4
- O=C(/C=C(\O)CCl)CCl: 8.4
- O=C1OC[C@H](CCl)[C@H]1Cl: 0.0

C14H26N6O2S (±1 kcal/mol):

- C[C@H](c1nnc(S(=O)(=O)N[C@H]2CCCNC2)[nH]1)[C@@H]1CCCCN1: 7.4
- CNC[C@H](C)CN(C)c1nnc(NC(=O)N[C@@H]2CCCCS2)o1: 0.0

C6H12O4S (±0.2 kcal/mol):

- C[S@](=O)COCOC[C@@H]1CO1: 0.8
- C[S@](=O)COCOC[C@H]1CO1: 0.0

C6H13NO3S (±0.5 kcal/mol):

- CC(C)C[C@H](N=O)S(C)(=O)=O: 73.3
- COCCOC(=N)C[S@](C)=O: 51.7
- COCCC(=O)NC[S@](C)=O: 34.0
- CCCOC(=N)CS(C)(=O)=O: 25.6
- CC(C)CNS(=O)(=O)CC=O: 25.5
- CS(=O)(=O)C1(N)CCOCC1: 23.1
- CO[C@H]1CCC[C@@H]1S(N)(=O)=O: 22.7
- CCCS(=O)(=O)NCC(C)=O: 17.1
- CC(C)N[C@H](C(=O)O)[S@@](C)=O: 16.9
- CC(C)(CS(C)(=O)=O)C(N)=O: 1.1
- CSC[C@H](O)[C@H](O)NC(C)=O: 0.6
- C[C@H](CCC(N)=O)S(C)(=O)=O: 0.0

C20H22N2 (±0.3 kcal/mol):

- C(#C[C@H]1CCC[C@@H]1CNCc1ccccn1)c1ccccc1: 1.7
- C(#C[C@H]1CCC[C@H]1CNCc1ccccn1)c1ccccc1: 0.0